Calculated forces (±0.014 nN), one bond to hydrogen stretched or pressed. Atoms in the order of the SMILES, hydrogens last

molecule                       bond     relaxed length (pm)  length (pm)  force on H, away from its neighbour (nN)  energy above the relaxed shape (zJ)
C#C[C@@H]1N[C@H]1c1ccc(OC)cc1  C11–H20  109.1                120.0        -4.127                                    25